# Bonds broken and formed, computed (isolated molecules, 298.15 K, bond dissociation enthalpies in kcal/mol, ±0.6 kcal/mol)

CC(C)c1cccc(NC(=O)CC(N)=O)c1 + hydrogen peroxide, OO -> CC(C)c1cccc(NC(=O)CC(=O)O)c1 + hydroxylamine, NO
Broken: C-N in CC(C)c1cccc(NC(=O)CC(N)=O)c1 101.8, O-O in hydrogen peroxide, OO 50.1
Formed: C-O in CC(C)c1cccc(NC(=O)CC(=O)O)c1 110.5, N-O in hydroxylamine, NO 63.6
ΔH = 151.9 - 174.1 = -22.2 kcal/mol

CC(C)c1cccc(NC(=O)CCN)c1 + bromine, BrBr -> CC(Br)c1cccc(NC(=O)CCN)c1 + bromomethane, CBr
Broken: C-C in CC(C)c1cccc(NC(=O)CCN)c1 78.8, Br-Br in bromine, BrBr 46.0
Formed: C-Br in CC(Br)c1cccc(NC(=O)CCN)c1 61.0, C-Br in bromomethane, CBr 70.2
ΔH = 124.8 - 131.2 = -6.4 kcal/mol